Calculated reaction thermochemistry (gas phase, 298.15 K, ±3 kJ/mol)

{"reaction": "COC(=O)c1c([N+](=O)[O-])ccc2cc(C)[nH]c12 + O → COC(=O)c1cccc2cc(C)[nH]c12 + O[N+](=O)[O-]", "type": "reverse of the nitration of the aromatic ring with nitric acid", "reaction_enthalpy_kj_per_mol": 100, "delta_g_kj_per_mol": 94, "log10_k": -16.5}
{"reaction": "Cc1cc2cccc(C(=O)OCCl)c2[nH]1 + Cl → COC(=O)c1cccc2cc(C)[nH]c12 + ClCl", "type": "reverse of the chlorination of a saturated carbon", "reaction_enthalpy_kj_per_mol": 112, "delta_g_kj_per_mol": 109, "log10_k": -19.1}
{"reaction": "COC(=O)c1cccc2c(Cl)c(C)[nH]c12 + Cl → COC(=O)c1cccc2cc(C)[nH]c12 + ClCl", "type": "reverse of the chlorination of the aromatic ring", "reaction_enthalpy_kj_per_mol": 118, "delta_g_kj_per_mol": 116, "log10_k": -20.4}
{"reaction": "CC=Cc1ccccc1 + Cl → CC(Cl)Cc1ccccc1", "type": "reverse of the loss of hydrogen chloride", "reaction_enthalpy_kj_per_mol": -58, "delta_g_kj_per_mol": -11, "log10_k": 2.0}
{"reaction": "CC(Cl)Cc1ccccc1Cl + Cl → CC(Cl)Cc1ccccc1 + ClCl", "type": "reverse of the chlorination of the aromatic ring", "reaction_enthalpy_kj_per_mol": 126, "delta_g_kj_per_mol": 122, "log10_k": -21.4}
{"reaction": "CC(Cl)Cc1ccc(Cl)cc1 + Cl → CC(Cl)Cc1ccccc1 + ClCl", "type": "reverse of the chlorination of the aromatic ring", "reaction_enthalpy_kj_per_mol": 122, "delta_g_kj_per_mol": 120, "log10_k": -21.0}
{"reaction": "CC(Cl)Cc1ccc([N+](=O)[O-])cc1 + O → CC(Cl)Cc1ccccc1 + O[N+](=O)[O-]", "type": "reverse of the nitration of the aromatic ring with nitric acid", "reaction_enthalpy_kj_per_mol": 127, "delta_g_kj_per_mol": 121, "log10_k": -21.1}